Geometry (calculated, gas phase, Å, at the energy minimum):

C#CO[C@H](c1cnc(Br)[nH]1)C(F)(F)F, C7H4BrF3N2O:

Rotational constants (GHz): 0.958, 0.277, 0.261

18
C#CO[C@H](c1cnc(Br)[nH]1)C(F)(F)F C7H4BrF3N2O
C -0.960 -0.112 1.871
C 1.051 -1.772 -0.730
F -0.861 0.351 3.111
H 1.771 -2.414 -0.254
C 0.366 -0.727 -0.173
H 0.246 3.684 -0.964
N 0.700 -1.943 -2.046
Br -1.036 -0.685 -3.887
C 0.412 -0.194 1.204
C 0.464 2.893 -0.292
O 1.062 1.089 1.344
C 0.732 2.012 0.480
F -1.791 0.692 1.200
F -1.511 -1.323 1.921
C -0.183 -1.008 -2.269
H 1.014 -0.863 1.813
H -1.032 0.567 -1.147
N -0.443 -0.247 -1.183

C#CO[C@](c1nc(F)c(Br)nc1C(F)(F)F)([N+](=O)[O-])S(C)(=O)=O, C9H4BrF4N3O5S:

Rotational constants (GHz): 0.315, 0.153, 0.127

27
C#CO[C@](c1nc(F)c(Br)nc1C(F)(F)F)([N+](=O)[O-])S(C)(=O)=O C9H4BrF4N3O5S
H -0.490 0.721 -3.376
C -1.352 -0.919 -1.386
H 0.940 1.687 -3.835
O 1.612 -0.438 -2.053
F -2.676 -1.206 1.251
Br 2.063 -2.954 3.920
F -2.214 0.871 1.602
C 2.166 -1.161 1.704
H -1.478 -3.011 -2.232
C -1.425 -2.027 -1.839
C 0.373 -0.139 0.784
F -2.264 -0.512 3.242
O 0.258 2.477 1.122
H -0.299 2.404 -2.760
F 3.461 -1.375 1.711
C -0.109 0.724 -0.357
O -1.100 2.834 -0.540
N 0.067 -1.500 2.701
N -0.356 2.147 0.129
C 0.205 1.490 -3.056
C -0.440 -0.672 1.783
O 2.092 1.898 -1.305
N 1.687 -0.380 0.785
S 1.187 0.881 -1.723
C 1.346 -1.769 2.668
O -1.332 0.311 -0.914
C -1.921 -0.379 1.972

C#CO[C@]1(OC(F)(F)F)CN[C@@H](OCC)C1, C9H12F3NO3:

Rotational constants (GHz): 0.861, 0.312, 0.262

28
C#CO[C@]1(OC(F)(F)F)CN[C@@H](OCC)C1 C9H12F3NO3
C -0.974 -0.612 -0.940
F -3.577 -0.971 0.171
C 0.956 -3.570 2.220
O 0.859 1.806 -0.210
C 0.358 -0.162 0.992
C 1.280 3.965 -1.087
C 1.525 2.487 -1.264
H 1.657 4.302 -0.124
H 0.846 -0.948 -1.779
H 2.596 2.259 -1.217
H -1.653 0.234 -0.852
H -0.153 0.634 1.527
C 1.018 0.414 -0.272
H 1.061 -0.648 1.664
H 1.144 2.132 -2.224
H 2.081 0.167 -0.348
F -2.759 -2.945 0.331
C 0.449 -3.015 1.283
H 1.386 -4.075 3.047
N 0.322 -0.159 -1.427
C -0.666 -1.146 0.456
O -1.728 -1.258 1.381
O -0.079 -2.443 0.234
H 0.214 4.178 -1.134
H 1.781 4.527 -1.874
C -2.901 -1.793 0.980
H -1.413 -1.362 -1.591
F -3.632 -1.999 2.058

C#CO[C@H]1[C@@H](CN)[C@H]1B(O)O, C6H10BNO3:

Rotational constants (GHz): 1.671, 0.778, 0.652

21
C#CO[C@H]1[C@@H](CN)[C@H]1B(O)O C6H10BNO3
H 1.241 0.800 -0.303
O 1.520 -0.239 2.205
H 0.823 0.419 2.155
O -0.901 0.755 1.190
H 1.908 -3.099 0.986
C -1.956 2.808 0.209
C 0.840 0.270 -1.167
C -1.113 -0.442 0.430
B 1.224 -1.340 1.473
N 0.395 1.258 -2.140
H 1.674 -0.284 -1.600
H 0.038 0.803 -2.970
C -1.459 1.815 0.668
H -2.160 -0.705 0.393
C -0.072 -1.499 0.588
O 2.138 -2.350 1.534
H -0.689 -1.253 -1.542
C -0.220 -0.715 -0.727
H -0.359 1.811 -1.754
H -2.397 3.693 -0.175
H -0.476 -2.505 0.550

C#CO[C@H]1C[C@](F)(C(F)(F)OC(=O)c2ccccc2)CCN1, C15H14F3NO3:

Rotational constants (GHz): 0.681, 0.136, 0.124

36
C#CO[C@H]1C[C@](F)(C(F)(F)OC(=O)c2ccccc2)CCN1 C15H14F3NO3
O 1.509 2.111 2.513
H -1.774 -1.687 -1.895
H -4.670 -5.141 -2.034
C 2.945 1.798 0.633
F -0.292 -1.592 0.294
O -2.749 -3.093 0.155
H 5.772 3.661 0.715
C -1.130 -0.511 0.523
H 6.177 2.409 -1.380
C 4.338 1.310 -1.266
C 3.885 2.721 1.091
C 1.723 1.612 1.449
H -2.598 -0.278 -2.570
C -4.112 -4.503 -1.398
C 5.046 2.942 0.365
N -3.546 -1.056 -0.897
H -4.298 -1.897 0.811
H -1.963 1.083 -0.631
C -1.442 0.142 -0.811
H 2.444 0.368 -0.889
H 4.519 0.760 -2.179
F -1.082 1.526 1.701
O 0.831 0.776 0.805
C -0.340 0.432 1.440
C -3.339 -1.733 0.324
C 3.171 1.089 -0.546
H -4.228 -1.542 -1.463
C 5.272 2.237 -0.814
H 3.688 3.254 2.010
C -2.321 -0.775 -1.643
H -2.911 -0.130 1.635
C -2.383 -0.996 1.238
C -3.451 -3.841 -0.638
H -0.506 0.353 -1.325
F -0.085 -0.168 2.612
H -2.098 -1.639 2.066

C#CO[C@H]1C[C@](F)(OC(=O)c2cccc(B(O)O)n2)[C@H]1NO, C12H12BFN2O6:

Rotational constants (GHz): 0.581, 0.128, 0.122

34
C#CO[C@H]1C[C@](F)(OC(=O)c2cccc(B(O)O)n2)[C@H]1NO C12H12BFN2O6
N -2.354 2.712 -0.367
C -0.708 1.141 0.877
N 0.526 -2.329 -0.790
H 2.247 -4.624 -2.538
H 1.225 1.900 1.590
H 2.969 -0.409 -2.061
C 2.777 -2.536 -2.423
O 1.524 1.067 -0.675
H -1.167 -3.520 0.091
C -1.017 2.423 0.061
O 0.193 -5.951 -1.390
H 3.650 -2.614 -3.055
F -1.829 0.707 1.511
C -0.932 4.599 4.281
C -1.255 4.154 3.211
C -0.487 3.232 1.261
O -1.608 3.668 2.054
H -0.676 5.006 5.225
H -2.948 2.274 -2.111
H -2.992 2.509 0.395
C 0.880 -3.516 -1.317
O -1.145 -4.459 -0.132
H -0.455 -6.593 -1.091
O -2.682 1.731 -1.366
H -0.009 1.775 2.887
C 2.001 -3.651 -2.138
C 0.891 0.055 -0.485
H -0.333 2.512 -0.776
O -0.215 -0.025 0.262
H 0.149 4.087 1.050
C 2.410 -1.314 -1.878
C 1.278 -1.267 -1.070
B -0.077 -4.704 -0.925
C 0.169 1.959 1.831